## Acidities, computed (gas phase, 298.15 K, ±0.02 eV)

### COC1CC(=O)N(C(F)(F)F)C1

ion formed: atom, deprotonation enthalpy (eV)
COC1[CH-]C(=O)N(C(F)(F)F)C1: C, 15.247

### COC1CC(=O)N(C2CC2)C1

COC1[CH-]C(=O)N(C2CC2)C1: C, 15.838

### COC1CC(=O)N(C=O)C1

COC1[CH-]C(=O)N(C=O)C1: C, 15.175

### COC1CC(=O)N(CO)C1

COC1[CH-]C(=O)N(CO)C1: C, 15.599
COC1CC(=O)N(C[O-])C1: O, 15.621

### COC1CC(=O)N(Cc2ccccc2)C1

COC1[CH-]C(=O)N(Cc2ccccc2)C1: C, 15.756

### COC1CC(=O)N(Cl)C1

COC1[CH-]C(=O)N(Cl)C1: C, 15.459

### COC1CC(=O)N(F)C1

COC1[CH-]C(=O)N(F)C1: C, 15.258

### COC1CC(=O)N(N(C)C)C1

COC1[CH-]C(=O)N(N(C)C)C1: C, 15.757

### COC1CC(=O)N(N)C1

COC1[CH-]C(=O)N(N)C1: C, 15.788
COC1CC(=O)N([NH-])C1: N, 16.092

### COC1CC(=O)N(NC(C)=O)C1

COC1CC(=O)N([N-]C(C)=O)C1: N, 14.863
COC1[CH-]C(=O)N(NC(C)=O)C1: C, 15.354
[CH2-]C(=O)NN1CC(OC)CC1=O: C, 15.842

### COC1CC(=O)N(O)C1

COC1CC(=O)N([O-])C1: O, 15.330
COC1[CH-]C(=O)N(O)C1: C, 15.426

### COC1CC(=O)N(OC(C)=O)C1

COC1[CH-]C(=O)N(OC(C)=O)C1: C, 15.210
[CH2-]C(=O)ON1CC(OC)CC1=O: C, 15.551